Computed conformers (isolated molecules, atoms numbered as in the SMILES, hydrogens last, ±0.1 kcal/mol)

NC[C@H](COc1ccccc1)C1CCC1:

| conformer | shape | relative energy (kcal/mol) |
| --- | --- | --- |
| 1 | H16-N1-C2-C3 -165°; N1-C2-C3-C4 -53°; C2-C3-C4-O5 -56°; C3-C4-O5-C6 -179°; C4-O5-C6-C7 -180° | 0.00 |
| 2 | H16-N1-C2-C3 66°; N1-C2-C3-C4 -56°; C2-C3-C4-O5 -57°; C3-C4-O5-C6 -179°; C4-O5-C6-C7 1° | 0.53 |
| 3 | H16-N1-C2-C3 170°; N1-C2-C3-C4 -70°; C2-C3-C4-O5 168°; C3-C4-O5-C6 -77°; C4-O5-C6-C7 -7° | 0.61 |
| 4 | H16-N1-C2-C3 173°; N1-C2-C3-C4 -165°; C2-C3-C4-O5 -63°; C3-C4-O5-C6 -180°; C4-O5-C6-C7 -179° | 1.28 |

CN(C)[C@H]1CC[C@H](NN)CCS1:

| conformer | shape | relative energy (kcal/mol) |
| --- | --- | --- |
| 1 | C1-N2-C4-C5 -70°; C6-C7-N8-N9 74°; C7-N8-N9-H26 -89° | 0.00 |
| 2 | C1-N2-C4-C5 -71°; C6-C7-N8-N9 175°; C7-N8-N9-H26 90° | 0.84 |
| 3 | C1-N2-C4-C5 -71°; C6-C7-N8-N9 173°; C7-N8-N9-H26 -85° | 1.36 |
| 4 | C1-N2-C4-C5 -72°; C6-C7-N8-N9 165°; C7-N8-N9-H26 -31° | 3.75 |
| 5 | C1-N2-C4-C5 -64°; C6-C7-N8-N9 -70°; C7-N8-N9-H26 86° | 4.19 |

CN(C)[C@H]1CC[C@@H](NN)CCS1:

| conformer | shape | relative energy (kcal/mol) |
| --- | --- | --- |
| 1 | C1-N2-C4-C5 -73°; C6-C7-N8-N9 -165°; C7-N8-N9-H26 -89° | 0.00 |
| 2 | C1-N2-C4-C5 -74°; C6-C7-N8-N9 -167°; C7-N8-N9-H26 87° | 0.28 |
| 3 | C1-N2-C4-C5 -73°; C6-C7-N8-N9 66°; C7-N8-N9-H26 -85° | 1.77 |
| 4 | C1-N2-C4-C5 50°; C6-C7-N8-N9 -66°; C7-N8-N9-H26 -29° | 2.02 |
| 5 | C1-N2-C4-C5 -62°; C6-C7-N8-N9 -72°; C7-N8-N9-H26 -87° | 2.41 |